## Computed acidities (gas phase, 298.15 K, from a machine-learned potential, ±2 kJ/mol)

### CC(=O)C1CCCCC1C(=O)O

ion formed: atom, deprotonation enthalpy (kJ/mol)
- CC(=O)C1CCCCC1C(=O)[O-]: O, 1419
- CC(=O)C1CCCC[C-]1C(=O)O: C, 1503

### CC(=O)C1CCCCC1C(C)(C)C

- [CH2-]C(=O)C1CCCCC1C(C)(C)C: C, 1517
- CC(=O)[C-]1CCCCC1C(C)(C)C: C, 1529

### CC(=O)C1CCCCC1C1CC1

- [CH2-]C(=O)C1CCCCC1C1CC1: C, 1525
- CC(=O)[C-]1CCCCC1C1CC1: C, 1544

### CC(=O)C1CCCCC1CN

- [CH2-]C(=O)C1CCCCC1CN: C, 1513
- CC(=O)[C-]1CCCCC1CN: C, 1526